Conformers of NC(=O)n1cccc1NO, calculated (isolated molecules, atoms numbered as in the SMILES, hydrogens last, ±0.4 kJ/mol)

conformer: shape | energy above the lowest (kJ/mol)
1: H11-N1-C2-O3 -159°; N1-C2-N4-C5 -174°; C7-C8-N9-O10 -96°; C8-N9-O10-H17 -102° | 0.00
2: H11-N1-C2-O3 -7°; N1-C2-N4-C5 170°; C7-C8-N9-O10 93°; C8-N9-O10-H17 -42° | 3.15
3: H11-N1-C2-O3 -10°; N1-C2-N4-C5 16°; C7-C8-N9-O10 24°; C8-N9-O10-H17 -120°; hydrogen bond N9-H···O3 2.09 Å | 11.04
4: H11-N1-C2-O3 11°; N1-C2-N4-C5 175°; C7-C8-N9-O10 -12°; C8-N9-O10-H17 -111° | 12.65
5: H11-N1-C2-O3 -11°; N1-C2-N4-C5 8°; C7-C8-N9-O10 -120°; C8-N9-O10-H17 -97°; hydrogen bond O10-H···O3 1.96 Å | 13.56